# Enthalpies of isomers, computed (isolated molecules, 298.15 K)

## C9H9F3N2O2 (±1.1 kJ/mol)

isomer	relative enthalpy (kJ/mol)
CC(=O)/C=C\n1ncc(OC(F)(F)F)c1C	27.5
CC(=O)/C=C/n1ncc(OC(F)(F)F)c1C	0.0

## C6H9F2NO (±0.8 kJ/mol)

isomer	relative enthalpy (kJ/mol)
CC[C@@H]1C(=O)N[C@@H]1C(F)F	4.8
CC[C@@H]1C(=O)N[C@H]1C(F)F	0.0

## C16H19FN2 (±3 kJ/mol)

isomer	relative enthalpy (kJ/mol)
C#C[C@@]12CCC[C@]1(F)N[C@H](NCc1ccccc1)C2	206.0
CC(C)C1(CNc2cccc3cncc(F)c23)CC1	128.6
Fc1cccc2nc(CCC3CCCCC3)ncc12	0.0

## C4H4ClNO2 (±1.5 kJ/mol)

isomer	relative enthalpy (kJ/mol)
C#CN(CCl)C(=O)O	47.9
COc1nc(Cl)co1	0.0

## C5H11FO3S (±1.9 kJ/mol)

isomer	relative enthalpy (kJ/mol)
C[S@@](=O)COCOCCF	139.8
COC(CF)(OC)[S@@](C)=O	137.6
COC(F)(C[S@@](C)=O)OC	72.2
COCC[C@@H](F)S(C)(=O)=O	55.9
CS(=O)(=O)C[C@@H](F)CCO	0.0

## C17H27N3O (±1.3 kJ/mol)

isomer	relative enthalpy (kJ/mol)
CC[C@@]12CC[C@@H](Nc3ccccc3)O[C@H]1N(C)C[C@H]2NC	23.1
CC[C@@]12CC[C@@H](Nc3ccccc3)O[C@H]1N(C)C[C@@H]2NC	19.4
CC[C@@]12CC[C@@H](Nc3ccccc3)O[C@@H]1N(C)C[C@H]2NC	6.1
CC[C@@]12CC[C@H](Nc3ccccc3)O[C@@H]1N(C)C[C@@H]2NC	0.0